## Effects of one substituent, calculated (gas phase, 298.15 K, from a machine-learned potential, ±2 kJ/mol)

### Addition of hydrogen cyanide to the carbonyl group with C#N

substituent	molecule	product	reaction enthalpy (kJ/mol)
aminomethyl	CN(C)CC(=O)CCN	CN(C)CC(O)(C#N)CCN	-61
2-hydroxyethyl	CN(C)CC(=O)CCCO	CN(C)CC(O)(C#N)CCCO	-50
dimethylamino	CN(C)CC(=O)CN(C)C	CN(C)CC(O)(C#N)CN(C)C	-56
carbamoyl	CN(C)CC(=O)CC(N)=O	CN(C)CC(O)(C#N)CC(N)=O	-56
vinyl	C=CCC(=O)CN(C)C	C=CCC(O)(C#N)CN(C)C	-60
nitro	CN(C)CC(=O)C[N+](=O)[O-]	CN(C)CC(O)(C#N)C[N+](=O)[O-]	-49
isopropyl	CC(C)CC(=O)CN(C)C	CC(C)CC(O)(C#N)CN(C)C	-50
ethynyl	C#CCC(=O)CN(C)C	C#CCC(O)(C#N)CN(C)C	-59
methylsulfonyl	CN(C)CC(=O)CS(C)(=O)=O	CN(C)CC(O)(C#N)CS(C)(=O)=O	-50
fluoro	CN(C)CC(=O)CF	CN(C)CC(O)(C#N)CF	-64
hydroxymethyl	CN(C)CC(=O)CCO	CN(C)CC(O)(C#N)CCO	-54
mercapto	CN(C)CC(=O)CS	CN(C)CC(O)(C#N)CS	-50
phenyl	CN(C)CC(=O)Cc1ccccc1	CN(C)CC(O)(C#N)Cc1ccccc1	-55
bromo	CN(C)CC(=O)CBr	CN(C)CC(O)(C#N)CBr	-57
methoxycarbonyl	COC(=O)CC(=O)CN(C)C	COC(=O)CC(O)(C#N)CN(C)C	-53
methyl	CCC(=O)CN(C)C	CCC(O)(C#N)CN(C)C	-58
tert-butyl	CN(C)CC(=O)CC(C)(C)C	CN(C)CC(O)(C#N)CC(C)(C)C	-48
acetoxy	CC(=O)OCC(=O)CN(C)C	CC(=O)OCC(O)(C#N)CN(C)C	-49
cyano	CN(C)CC(=O)CC#N	CN(C)CC(O)(C#N)CC#N	-54
propynyl	CC#CCC(=O)CN(C)C	CC#CCC(O)(C#N)CN(C)C	-61

### Bond dissociation enthalpy

substituent	molecule	product	bond dissociation enthalpy (kJ/mol)
tert-butyl	CCc1cccc(C(=O)CC(C)(C)C)c1	CCc1c[c]ccc1 + CC(C)(C)C[C]=O	404
bromo	CCc1cccc(C(=O)CBr)c1	CCc1c[c]ccc1 + O=[C]CBr	407
phenyl	CCc1cccc(C(=O)Cc2ccccc2)c1	CCc1c[c]ccc1 + O=[C]Cc1ccccc1	413
hydroxymethyl	CCc1cccc(C(=O)CCO)c1	CCc1c[c]ccc1 + O=[C]CCO	416
cyano	CCc1cccc(C(=O)CC#N)c1	CCc1c[c]ccc1 + N#CC[C]=O	420
hydroxy	CCc1cccc(C(=O)CO)c1	CCc1c[c]ccc1 + O=[C]CO	423
methylsulfonyl	CCc1cccc(C(=O)CS(C)(=O)=O)c1	CCc1c[c]ccc1 + CS(=O)(=O)C[C]=O	424
ethynyl	C#CCC(=O)c1cccc(CC)c1	C#CC[C]=O + CCc1c[c]ccc1	414
formyl	CCc1cccc(C(=O)CC=O)c1	CCc1c[c]ccc1 + O=[C]CC=O	415
H	CCc1cccc(C(C)=O)c1	CCc1c[c]ccc1 + C[C]=O	409
methylthio	CCc1cccc(C(=O)CSC)c1	CCc1c[c]ccc1 + CSC[C]=O	412
carbamoyl	CCc1cccc(C(=O)CC(N)=O)c1	CCc1c[c]ccc1 + NC(=O)C[C]=O	417
benzyl	CCc1cccc(C(=O)CCc2ccccc2)c1	CCc1c[c]ccc1 + O=[C]CCc1ccccc1	413
vinyl	C=CCC(=O)c1cccc(CC)c1	C=CC[C]=O + CCc1c[c]ccc1	409
methoxycarbonyl	CCc1cccc(C(=O)CC(=O)OC)c1	CCc1c[c]ccc1 + COC(=O)C[C]=O	416
dimethylamino	CCc1cccc(C(=O)CN(C)C)c1	CCc1c[c]ccc1 + CN(C)C[C]=O	402
acetyl	CCc1cccc(C(=O)CC(C)=O)c1	CCc1c[c]ccc1 + CC(=O)C[C]=O	416
ethyl	CCCC(=O)c1cccc(CC)c1	CCC[C]=O + CCc1c[c]ccc1	409
mercapto	CCc1cccc(C(=O)CS)c1	CCc1c[c]ccc1 + O=[C]CS	410
aminomethyl	CCc1cccc(C(=O)CCN)c1	CCc1c[c]ccc1 + NCC[C]=O	412

substituent	molecule	product	bond dissociation enthalpy (kJ/mol)
phenyl	CC(C)N1CCC(c2ccccc2)C1	CC(C)N1CC[C](c2ccccc2)C1 + [H]	353
methyl	CC1CCN(C(C)C)C1	C[C]1CCN(C(C)C)C1 + [H]	399
isopropyl	CC(C)C1CCN(C(C)C)C1	CC(C)[C]1CCN(C(C)C)C1 + [H]	402
mercapto	CC(C)N1CCC(S)C1	CC(C)N1CC[C](S)C1 + [H]	386
ethynyl	C#CC1CCN(C(C)C)C1	C#C[C]1CCN(C(C)C)C1 + [H]	358
vinyl	C=CC1CCN(C(C)C)C1	C=C[C]1CCN(C(C)C)C1 + [H]	343
carbamoyl	CC(C)N1CCC(C(N)=O)C1	CC(C)N1CC[C](C(N)=O)C1 + [H]	387
H	CC(C)N1CCCC1	CC(C)N1C[CH]CC1 + [H]	407
acetamido	CC(=O)NC1CCN(C(C)C)C1	CC(=O)N[C]1CCN(C(C)C)C1 + [H]	397
bromo	CC(C)N1CCC(Br)C1	CC(C)N1CC[C](Br)C1 + [H]	402
ethyl	CCC1CCN(C(C)C)C1	CC[C]1CCN(C(C)C)C1 + [H]	402
hydroxymethyl	CC(C)N1CCC(CO)C1	CC(C)N1CC[C](CO)C1 + [H]	417
aminomethyl	CC(C)N1CCC(CN)C1	CC(C)N1CC[C](CN)C1 + [H]	403
nitro	CC(C)N1CCC([N+](=O)[O-])C1	CC(C)N1CC[C]([N+](=O)[O-])C1 + [H]	389
formyl	CC(C)N1CCC(C=O)C1	CC(C)N1CC[C](C=O)C1 + [H]	362
acetyl	CC(=O)C1CCN(C(C)C)C1	CC(=O)[C]1CCN(C(C)C)C1 + [H]	365
methylthio	CSC1CCN(C(C)C)C1	CS[C]1CCN(C(C)C)C1 + [H]	382
amino	CC(C)N1CCC(N)C1	CC(C)N1CC[C](N)C1 + [H]	383
trifluoromethyl	CC(C)N1CCC(C(F)(F)F)C1	CC(C)N1CC[C](C(F)(F)F)C1 + [H]	413
methoxy	COC1CCN(C(C)C)C1	CO[C]1CCN(C(C)C)C1 + [H]	396